# Geometry, calculated (isolated molecules, Å, at the energy minimum)

33
C11H9N7O4S2
C -1.0915 1.2284 -0.8274
S 2.3769 -4.1252 0.6245
O -2.5396 -2.5144 -1.3764
C -0.9644 3.0010 0.9684
N 1.7126 -0.9617 1.2681
O 4.2048 -2.7634 -0.5853
C 3.1615 -2.6476 0.0094
H 3.5329 0.0309 -1.2383
C -1.3384 1.6498 0.4496
H -1.5747 3.7551 -1.5754
H 0.9644 3.2009 0.0188
H -2.0228 -1.9505 -1.9692
H 0.0487 4.7070 0.0921
C -2.2668 -2.0994 -0.0959
H -1.8504 3.6216 1.1164
O -0.5542 1.9838 -1.8027
O 2.2456 0.8424 0.1531
H -3.1051 -2.3238 0.5602
S -2.0101 0.3422 1.3380
N 0.0233 -2.9880 -0.1188
N -1.4009 -0.0672 -1.1192
N 1.4863 0.2630 1.2550
C 0.7149 -3.6330 0.8146
H -0.4588 2.9166 1.9302
N -1.2079 -3.4196 1.6779
C -0.5526 3.3794 -1.4730
C 2.5894 -1.3130 0.2645
C -1.8936 -0.6413 -0.0594
C 2.8948 -0.1661 -0.3961
N -0.0169 -3.9115 1.9157
C -0.0329 3.6325 -0.0689
N -1.1488 -2.8764 0.4752
H 0.0742 3.8476 -2.2257
SMILES: O=C(Sc1nnn([C@H](O)c2nc3c(s2)CCCO3)n1)c1conn1